## Effects of one substituent, computed (isolated molecules, 298.15 K, ±0.6 kcal/mol)

### Bond dissociation enthalpy

| substituent | molecule | product | bond dissociation enthalpy (kcal/mol) |
| --- | --- | --- | --- |
| chloro | CC(C)CSCCl | CC(C)CS[CH]Cl + [H] | 91.8 |
| isopropyl | CC(C)CSCC(C)C | CC(C)[CH]SCC(C)C + [H] | 92.8 |
| tert-butyl | CC(C)CSCC(C)(C)C | CC(C)CS[CH]C(C)(C)C + [H] | 92.6 |
| aminomethyl | CC(C)CSCCN | CC(C)CS[CH]CN + [H] | 93.4 |
| phenyl | CC(C)CSCc1ccccc1 | CC(C)CS[CH]c1ccccc1 + [H] | 85.4 |
| acetoxy | CC(=O)OCSCC(C)C | CC(=O)O[CH]SCC(C)C + [H] | 93.4 |
| methylthio | CSCSCC(C)C | CS[CH]SCC(C)C + [H] | 89.8 |
| bromo | CC(C)CSCBr | CC(C)CS[CH]Br + [H] | 92.4 |
| mercapto | CC(C)CSCS | CC(C)CS[CH]S + [H] | 89.9 |
| trifluoromethyl | CC(C)CSCC(F)(F)F | CC(C)CS[CH]C(F)(F)F + [H] | 93.4 |
| ethynyl | C#CCSCC(C)C | C#C[CH]SCC(C)C + [H] | 83.6 |
| acetyl | CC(=O)CSCC(C)C | CC(=O)[CH]SCC(C)C + [H] | 85.5 |
| formyl | CC(C)CSCC=O | CC(C)CS[CH]C=O + [H] | 83.5 |
| carbamoyl | CC(C)CSCC(N)=O | CC(C)CS[CH]C(N)=O + [H] | 89.4 |
| dimethylamino | CC(C)CSCN(C)C | CC(C)CS[CH]N(C)C + [H] | 88.8 |
| acetamido | CC(=O)NCSCC(C)C | CC(=O)N[CH]SCC(C)C + [H] | 91.9 |
| fluoro | CC(C)CSCF | CC(C)CS[CH]F + [H] | 95.6 |
| methoxycarbonyl | COC(=O)CSCC(C)C | COC(=O)[CH]SCC(C)C + [H] | 86.4 |
| ethyl | CCCSCC(C)C | CC[CH]SCC(C)C + [H] | 92.7 |
| methyl | CCSCC(C)C | C[CH]SCC(C)C + [H] | 92.2 |
| nitro | CC(C)CSC[N+](=O)[O-] | CC(C)CS[CH][N+](=O)[O-] + [H] | 89.4 |
| H | CSCC(C)C | [CH2]SCC(C)C + [H] | 93.1 |
| methoxy | COCSCC(C)C | CO[CH]SCC(C)C + [H] | 93.0 |
| vinyl | C=CCSCC(C)C | C=C[CH]SCC(C)C + [H] | 82.2 |
| hydroxy | CC(C)CSCO | CC(C)CS[CH]O + [H] | 92.6 |
| methylsulfonyl | CC(C)CSCS(C)(=O)=O | CC(C)CS[CH]S(C)(=O)=O + [H] | 91.9 |
| cyclopropyl | CC(C)CSCC1CC1 | CC(C)CS[CH]C1CC1 + [H] | 91.8 |
| isopropenyl | C=C(C)CSCC(C)C | C=C(C)[CH]SCC(C)C + [H] | 82.9 |
| benzyl | CC(C)CSCCc1ccccc1 | CC(C)CS[CH]Cc1ccccc1 + [H] | 93.9 |
| amino | CC(C)CSCN | CC(C)CS[CH]N + [H] | 89.4 |
| carboxy | CC(C)CSCC(=O)O | CC(C)CS[CH]C(=O)O + [H] | 84.8 |
| hydroxymethyl | CC(C)CSCCO | CC(C)CS[CH]CO + [H] | 94.0 |
| cyano | CC(C)CSCC#N | CC(C)CS[CH]C#N + [H] | 83.7 |

| substituent | molecule | product | bond dissociation enthalpy (kcal/mol) |
| --- | --- | --- | --- |
| nitro | Cc1cccc2cc([N+](=O)[O-])[nH]c12 | Cc1cccc2c1[N]C([N+](=O)[O-])=C2 + [H] | 93.9 |
| fluoro | Cc1cccc2cc(F)[nH]c12 | Cc1cccc2c1[N]C(F)=C2 + [H] | 85.5 |
| hydroxy | Cc1cccc2cc(O)[nH]c12 | Cc1cccc2c1[N]C(O)=C2 + [H] | 82.6 |
| phenyl | Cc1cccc2cc(-c3ccccc3)[nH]c12 | Cc1cccc2c1[N]C(c1ccccc1)=C2 + [H] | 90.1 |
| isopropyl | Cc1cccc2cc(C(C)C)[nH]c12 | Cc1cccc2c1[N]C(C(C)C)=C2 + [H] | 90.3 |
| vinyl | C=Cc1cc2cccc(C)c2[nH]1 | C=CC1=Cc2cccc(C)c2[N]1 + [H] | 90.9 |
| methylthio | CSc1cc2cccc(C)c2[nH]1 | CSC1=Cc2cccc(C)c2[N]1 + [H] | 89.8 |
| tert-butyl | Cc1cccc2cc(C(C)(C)C)[nH]c12 | Cc1cccc2c1[N]C(C(C)(C)C)=C2 + [H] | 89.1 |
| formyl | Cc1cccc2cc(C=O)[nH]c12 | Cc1cccc2c1[N]C(C=O)=C2 + [H] | 94.7 |
| acetoxy | CC(=O)Oc1cc2cccc(C)c2[nH]1 | CC(=O)OC1=Cc2cccc(C)c2[N]1 + [H] | 88.7 |
| methylsulfonyl | Cc1cccc2cc(S(C)(=O)=O)[nH]c12 | Cc1cccc2c1[N]C(S(C)(=O)=O)=C2 + [H] | 93.3 |
| chloro | Cc1cccc2cc(Cl)[nH]c12 | Cc1cccc2c1[N]C(Cl)=C2 + [H] | 88.8 |
| dimethylamino | Cc1cccc2cc(N(C)C)[nH]c12 | Cc1cccc2c1[N]C(N(C)C)=C2 + [H] | 81.1 |
| ethyl | CCc1cc2cccc(C)c2[nH]1 | CCC1=Cc2cccc(C)c2[N]1 + [H] | 90.4 |
| acetamido | CC(=O)Nc1cc2cccc(C)c2[nH]1 | CC(=O)NC1=Cc2cccc(C)c2[N]1 + [H] | 87.7 |
| cyclopropyl | Cc1cccc2cc(C3CC3)[nH]c12 | Cc1cccc2c1[N]C(C1CC1)=C2 + [H] | 88.8 |
| aminomethyl | Cc1cccc2cc(CN)[nH]c12 | Cc1cccc2c1[N]C(CN)=C2 + [H] | 92.0 |
| acetyl | CC(=O)c1cc2cccc(C)c2[nH]1 | CC(=O)C1=Cc2cccc(C)c2[N]1 + [H] | 94.3 |
| ethynyl | C#Cc1cc2cccc(C)c2[nH]1 | C#CC1=Cc2cccc(C)c2[N]1 + [H] | 92.6 |
| benzyl | Cc1cccc2cc(Cc3ccccc3)[nH]c12 | Cc1cccc2c1[N]C(Cc1ccccc1)=C2 + [H] | 90.8 |
| methoxycarbonyl | COC(=O)c1cc2cccc(C)c2[nH]1 | COC(=O)C1=Cc2cccc(C)c2[N]1 + [H] | 95.8 |
| H | Cc1cccc2cc[nH]c12 | Cc1cccc2c1[N]C=C2 + [H] | 91.6 |
| hydroxymethyl | Cc1cccc2cc(CO)[nH]c12 | Cc1cccc2c1[N]C(CO)=C2 + [H] | 88.6 |
| mercapto | Cc1cccc2cc(S)[nH]c12 | Cc1cccc2c1[N]C(S)=C2 + [H] | 88.6 |
| amino | Cc1cccc2cc(N)[nH]c12 | Cc1cccc2c1[N]C(N)=C2 + [H] | 82.5 |
| carbamoyl | Cc1cccc2cc(C(N)=O)[nH]c12 | Cc1cccc2c1[N]C(C(N)=O)=C2 + [H] | 91.3 |
| trifluoromethyl | Cc1cccc2cc(C(F)(F)F)[nH]c12 | Cc1cccc2c1[N]C(C(F)(F)F)=C2 + [H] | 92.3 |
| cyano | Cc1cccc2cc(C#N)[nH]c12 | Cc1cccc2c1[N]C(C#N)=C2 + [H] | 92.7 |

### Proton affinity

| substituent | molecule | product | proton affinity (kcal/mol) |
| --- | --- | --- | --- |
| carbamoyl | NC(=O)CNC(=O)C(N)Cc1ccccc1 | NC(=O)CNC(=[OH+])C(N)Cc1ccccc1 | 224.7 |
| isopropyl | CC(C)CNC(=O)C(N)Cc1ccccc1 | CC(C)CNC(=[OH+])C(N)Cc1ccccc1 | 227.4 |
| cyano | N#CCNC(=O)C(N)Cc1ccccc1 | N#CCNC(=[OH+])C(N)Cc1ccccc1 | 216.0 |
| vinyl | C=CCNC(=O)C(N)Cc1ccccc1 | C=CCNC(=[OH+])C(N)Cc1ccccc1 | 226.1 |
| amino | NCNC(=O)C(N)Cc1ccccc1 | NCNC(=[OH+])C(N)Cc1ccccc1 | 226.1 |
| mercapto | NC(Cc1ccccc1)C(=O)NCS | NC(Cc1ccccc1)C(=[OH+])NCS | 222.1 |
| acetamido | CC(=O)NCNC(=O)C(N)Cc1ccccc1 | CC(=O)NCNC(=[OH+])C(N)Cc1ccccc1 | 226.0 |
| methyl | CCNC(=O)C(N)Cc1ccccc1 | CCNC(=[OH+])C(N)Cc1ccccc1 | 224.3 |
| chloro | NC(Cc1ccccc1)C(=O)NCCl | NC(Cc1ccccc1)C(=[OH+])NCCl | 218.0 |
| methylsulfonyl | CS(=O)(=O)CNC(=O)C(N)Cc1ccccc1 | CS(=O)(=O)CNC(=[OH+])C(N)Cc1ccccc1 | 217.6 |
| ethyl | CCCNC(=O)C(N)Cc1ccccc1 | CCCNC(=[OH+])C(N)Cc1ccccc1 | 226.8 |
| hydroxymethyl | NC(Cc1ccccc1)C(=O)NCCO | NC(Cc1ccccc1)C(=[OH+])NCCO | 227.6 |
| fluoro | NC(Cc1ccccc1)C(=O)NCF | NC(Cc1ccccc1)C(=[OH+])NCF | 217.5 |
| ethynyl | C#CCNC(=O)C(N)Cc1ccccc1 | C#CCNC(=[OH+])C(N)Cc1ccccc1 | 221.8 |
| tert-butyl | CC(C)(C)CNC(=O)C(N)Cc1ccccc1 | CC(C)(C)CNC(=[OH+])C(N)Cc1ccccc1 | 227.7 |
| carboxy | NC(Cc1ccccc1)C(=O)NCC(=O)O | NC(Cc1ccccc1)C(=[OH+])NCC(=O)O | 224.2 |
| trifluoromethyl | NC(Cc1ccccc1)C(=O)NCC(F)(F)F | NC(Cc1ccccc1)C(=[OH+])NCC(F)(F)F | 218.3 |
| acetoxy | CC(=O)OCNC(=O)C(N)Cc1ccccc1 | CC(=O)OCNC(=[OH+])C(N)Cc1ccccc1 | 221.7 |
| bromo | NC(Cc1ccccc1)C(=O)NCBr | NC(Cc1ccccc1)C(=[OH+])NCBr | 219.2 |
| methylthio | CSCNC(=O)C(N)Cc1ccccc1 | CSCNC(=[OH+])C(N)Cc1ccccc1 | 223.0 |
| cyclopropyl | NC(Cc1ccccc1)C(=O)NCC1CC1 | NC(Cc1ccccc1)C(=[OH+])NCC1CC1 | 228.1 |
| 2-furyl | NC(Cc1ccccc1)C(=O)NCc1ccco1 | NC(Cc1ccccc1)C(=[OH+])NCc1ccco1 | 226.5 |
| H | CNC(=O)C(N)Cc1ccccc1 | CNC(=[OH+])C(N)Cc1ccccc1 | 225.6 |
| formyl | NC(Cc1ccccc1)C(=O)NCC=O | NC(Cc1ccccc1)C(=[OH+])NCC=O | 225.0 |
| hydroxy | NC(Cc1ccccc1)C(=O)NCO | NC(Cc1ccccc1)C(=[OH+])NCO | 219.9 |
| methoxycarbonyl | COC(=O)CNC(=O)C(N)Cc1ccccc1 | COC(=O)CNC(=[OH+])C(N)Cc1ccccc1 | 224.8 |
| nitro | NC(Cc1ccccc1)C(=O)NC[N+](=O)[O-] | NC(Cc1ccccc1)C(=[OH+])NC[N+](=O)[O-] | 213.7 |
| acetyl | CC(=O)CNC(=O)C(N)Cc1ccccc1 | CC(=O)CNC(=[OH+])C(N)Cc1ccccc1 | 227.5 |
| methoxy | COCNC(=O)C(N)Cc1ccccc1 | COCNC(=[OH+])C(N)Cc1ccccc1 | 222.3 |